Distorted molecules: calculated forces (nN, ±0.014) and positions (pm); atoms in the order of the SMILES, hydrogens last

C#C/C=C\O[C@H](C#CC)C=C:

Energy above the relaxed shape: 540 zJ

atom Fx Fy Fz x y z
C1 0.016 -0.012 -0.039 -138.4 -32.1 -429.5
C2 -0.032 0.004 0.010 -157.9 -1.7 -314.2
C3 0.033 -0.002 0.017 -183.3 35.8 -179.5
C4 -0.013 -0.011 -0.059 -96.3 16.8 -79.4
O5 -0.026 0.027 -0.060 22.3 -44.8 -99.6
C6 -0.042 0.045 0.009 117.0 -34.4 6.8
C7 -7.237 -5.229 17.232 61.0 -75.0 136.3
C8 16.643 12.083 -39.157 6.8 -113.5 264.9
C9 -8.327 -6.141 19.598 -39.5 -147.2 372.4
C10 0.035 0.092 0.000 178.6 103.1 14.6
C11 -0.046 -0.015 -0.025 159.6 198.2 -76.4
H12 -0.002 0.004 0.018 -120.5 -59.4 -530.4
H13 -0.008 0.003 -0.006 -277.7 82.5 -155.7
H14 0.025 -0.010 0.035 -118.5 47.6 21.9
H15 0.032 -0.062 -0.015 194.4 -106.1 -20.9
H16 -0.276 -0.012 0.949 -20.8 -70.9 447.6
H17 -0.598 -0.256 0.651 -147.0 -161.7 364.5
H18 -0.201 -0.489 0.813 5.1 -240.6 406.0
H19 0.001 -0.020 0.012 242.4 119.9 100.4
H20 0.010 -0.013 0.003 207.3 294.5 -65.8
H21 0.013 0.014 0.015 96.3 182.3 -162.5

CS(=O)(=O)CC(=O)/C=C\CCO:

Energy above the relaxed shape: 89 zJ

atom Fx Fy Fz x y z
C1 -0.263 -0.153 0.299 48.1 152.0 -266.4
S2 -13.402 -8.016 6.113 134.0 228.9 -133.0
O3 13.966 8.614 -6.405 238.6 292.5 -181.5
O4 -0.075 -0.221 0.007 38.5 298.4 -51.8
C5 -0.322 -0.149 0.159 196.5 91.4 -37.3
C6 0.174 0.019 -0.026 86.0 -1.8 8.6
O7 -0.047 -0.034 -0.008 66.1 -104.0 -55.3
C8 -0.063 -0.018 0.083 7.9 40.9 125.5
C9 0.030 0.043 -0.023 -67.1 -40.4 201.9
C10 0.039 -0.005 -0.057 -87.8 -187.4 185.6
C11 -0.007 0.006 0.034 -214.4 -219.3 105.7
O12 -0.018 -0.010 0.014 -211.9 -164.8 -24.3
H13 -0.026 0.011 -0.013 12.8 234.0 -328.5
H14 0.006 0.006 -0.132 -35.7 94.7 -227.6
H15 0.018 -0.036 -0.025 117.0 89.1 -321.9
H16 -0.011 -0.006 0.014 247.9 139.8 45.8
H17 0.012 -0.034 -0.010 267.0 37.3 -99.9
H18 -0.003 -0.014 -0.019 14.9 145.9 150.4
H19 0.001 -0.003 -0.006 -119.2 6.0 284.9
H20 -0.005 -0.008 0.006 -97.7 -233.2 284.2
H21 -0.022 0.016 0.018 -2.5 -233.2 135.5
H22 -0.010 -0.007 0.002 -225.9 -328.1 102.2
H23 0.010 -0.007 -0.009 -302.1 -178.1 155.7
H24 0.021 0.007 -0.019 -120.3 -166.2 -54.2

O=C/C=C/C=C/C=C/c1cccs1:

Energy above the relaxed shape: 67 zJ

atom Fx Fy Fz x y z
O1 -0.062 1.137 -1.872 65.9 -208.2 655.0
C2 1.430 0.625 1.600 80.2 -134.1 558.1
C3 2.008 3.308 2.068 28.8 -158.9 422.6
C4 -0.605 -0.840 -2.089 52.1 -68.6 325.9
C5 2.063 2.764 1.540 3.7 -85.3 188.7
C6 0.793 0.227 4.018 32.3 5.7 91.1
C7 0.774 3.405 -5.979 -15.0 -6.4 -37.6
C8 -1.759 -1.789 0.693 16.5 85.8 -137.9
C9 1.460 -0.025 3.377 -30.8 83.5 -278.1
C10 -0.171 0.386 -0.643 -0.5 175.7 -373.9
C11 -0.238 -0.499 -0.104 -58.8 141.4 -498.0
C12 1.139 0.954 1.692 -130.7 24.6 -495.9
S13 -0.981 -0.910 -1.016 -125.2 -43.5 -337.4
H14 -1.339 -1.835 -0.399 142.5 -36.8 570.3
H15 -2.033 -3.122 -0.732 -29.8 -242.0 410.3
H16 0.179 0.329 0.293 112.9 18.1 345.3
H17 -1.230 -1.809 -0.545 -54.3 -169.8 167.5
H18 -0.334 -0.825 -0.326 90.6 95.3 118.3
H19 -0.889 -1.453 -0.091 -76.2 -88.0 -65.4
H20 0.434 0.224 0.166 74.1 173.0 -112.2
H21 -0.100 -0.300 0.045 58.7 264.8 -356.8
H22 0.039 0.639 -0.944 -46.5 199.2 -586.1
H23 -0.585 -0.596 -0.755 -182.8 -21.6 -575.4